Conformers of C=C[C@H](N/C=C/C(C)=O)C1CC1 (calculated, isolated molecules, atoms numbered as in the SMILES, hydrogens last, ±0.4 kJ/mol):

conformer: shape | ΔE (kJ/mol)
- 1: C1-C2-C3-N4 11°; C2-C3-N4-C5 76°; C3-N4-C5-C6 -5°; C5-C6-C7-C8 178°; C2-C3-C10-C11 -19° | 0.0
- 2: C1-C2-C3-N4 -131°; C2-C3-N4-C5 75°; C3-N4-C5-C6 -10°; C5-C6-C7-C8 180°; C2-C3-C10-C11 -89° | 0.1
- 3: C1-C2-C3-N4 -128°; C2-C3-N4-C5 78°; C3-N4-C5-C6 -10°; C5-C6-C7-C8 2°; C2-C3-C10-C11 -158° | 3.4
- 4: C1-C2-C3-N4 119°; C2-C3-N4-C5 145°; C3-N4-C5-C6 169°; C5-C6-C7-C8 178°; C2-C3-C10-C11 158° | 6.9
- 5: C1-C2-C3-N4 -121°; C2-C3-N4-C5 69°; C3-N4-C5-C6 -164°; C5-C6-C7-C8 -178°; C2-C3-C10-C11 40° | 7.8